Conformers, calculated (gas phase, atoms numbered as in the SMILES, hydrogens last, machine-learned potential, ±0.4 kJ/mol)

CNc1[nH]ncc1OC[C@]12CCCC[C@H]1[C@@H]1OCCCN[C@H]1CO2:

conformer: shape, energy above the lowest (kJ/mol)
1: C1-N2-C3-N4 119°; C6-C7-O8-C9 1°; C7-O8-C9-C10 -178°; O8-C9-C10-C11 69°, 0.0
2: C1-N2-C3-N4 -32°; C6-C7-O8-C9 -74°; C7-O8-C9-C10 -140°; O8-C9-C10-C11 178°, 2.4
3: C1-N2-C3-N4 -31°; C6-C7-O8-C9 -87°; C7-O8-C9-C10 -179°; O8-C9-C10-C11 68°, 4.7
4: C1-N2-C3-N4 -111°; C6-C7-O8-C9 -8°; C7-O8-C9-C10 117°; O8-C9-C10-C11 66°, 5.9
5: C1-N2-C3-N4 -37°; C6-C7-O8-C9 28°; C7-O8-C9-C10 -117°; O8-C9-C10-C11 -180°, 6.7

CNc1[nH]ncc1OC[C@]12CCCC[C@H]1[C@@H]1OCCCN[C@@H]1CO2:

1: C1-N2-C3-N4 -45°; C6-C7-O8-C9 -102°; C7-O8-C9-C10 -132°; O8-C9-C10-C11 -47°; hydrogen bond N2-H···O24 2.06 Å, 0.0
2: C1-N2-C3-N4 63°; C6-C7-O8-C9 -49°; C7-O8-C9-C10 -103°; O8-C9-C10-C11 179°, 5.5
3: C1-N2-C3-N4 19°; C6-C7-O8-C9 -77°; C7-O8-C9-C10 -103°; O8-C9-C10-C11 -60°; hydrogen bond N2-H···O24 2.09 Å, 11.8
4: C1-N2-C3-N4 85°; C6-C7-O8-C9 55°; C7-O8-C9-C10 -109°; O8-C9-C10-C11 -45°, 12.8

CC(=O)[C@H]1C[C@H](O)CO1:

1: C1-C2-C4-C5 -151°; C5-C6-O7-H17 -64°, 0.0
2: C1-C2-C4-C5 -98°; C5-C6-O7-H17 66°, 0.9
3: C1-C2-C4-C5 -168°; C5-C6-O7-H17 75°, 6.8
4: C1-C2-C4-C5 -143°; C5-C6-O7-H17 -50°, 8.4
5: C1-C2-C4-C5 84°; C5-C6-O7-H17 -164°, 8.9

CC(=O)[C@H]1C[C@@H](O)CO1:

1: C1-C2-C4-C5 -132°; C5-C6-O7-H17 -55°, 0.0
2: C1-C2-C4-C5 169°; C5-C6-O7-H17 24°; hydrogen bond O7-H···O3 1.94 Å, 1.9
3: C1-C2-C4-C5 99°; C5-C6-O7-H17 58°; hydrogen bond O7-H···O3 1.98 Å, 2.5
4: C1-C2-C4-C5 -168°; C5-C6-O7-H17 -6°; hydrogen bond O7-H···O3 2.17 Å, 4.3
5: C1-C2-C4-C5 -125°; C5-C6-O7-H17 173°, 5.1

CCOCC[C@H]1[C@H](F)OC[C@H]2CCC[C@@H](OCC)[C@@]21OC:

1: C1-C2-O3-C4 -72°; C2-O3-C4-C5 -169°; O3-C4-C5-C6 67°; C4-C5-C6-C7 76°; C14-C15-O16-C17 -94°, 0.0
2: C1-C2-O3-C4 -73°; C2-O3-C4-C5 -174°; O3-C4-C5-C6 51°; C4-C5-C6-C7 48°; C14-C15-O16-C17 -88°, 7.3
3: C1-C2-O3-C4 77°; C2-O3-C4-C5 177°; O3-C4-C5-C6 -60°; C4-C5-C6-C7 81°; C14-C15-O16-C17 -108°, 12.1
4: C1-C2-O3-C4 -179°; C2-O3-C4-C5 -81°; O3-C4-C5-C6 167°; C4-C5-C6-C7 61°; C14-C15-O16-C17 -88°, 12.3

CCOCC[C@H]1[C@H](F)OC[C@@H]2CCC[C@H](OCC)[C@@]21OC:

1: C1-C2-O3-C4 68°; C2-O3-C4-C5 162°; O3-C4-C5-C6 -80°; C4-C5-C6-C7 50°; C14-C15-O16-C17 73°, 0.0
2: C1-C2-O3-C4 -70°; C2-O3-C4-C5 -170°; O3-C4-C5-C6 180°; C4-C5-C6-C7 114°; C14-C15-O16-C17 75°, 3.5
3: C1-C2-O3-C4 77°; C2-O3-C4-C5 -179°; O3-C4-C5-C6 174°; C4-C5-C6-C7 69°; C14-C15-O16-C17 76°, 5.7
4: C1-C2-O3-C4 -75°; C2-O3-C4-C5 -178°; O3-C4-C5-C6 172°; C4-C5-C6-C7 -70°; C14-C15-O16-C17 72°, 10.7